**Heats of reaction (calculated, isolated molecules, 298.15 K, machine-learned potential, ±0.7 kcal/mol)**

{"reaction": "COCCC(=O)CO + C (methane) ⇌ CO (methanol) + COCCC(C)=O", "reaction_enthalpy_kcal_per_mol": 7.2}
{"reaction": "COCCC(=O)CO + ClCl (chlorine) ⇌ COC(Cl)CC(=O)CO + Cl (hydrogen chloride)", "reaction_enthalpy_kcal_per_mol": -33.6}
{"reaction": "COCCC(=O)CO + C (methane) ⇌ CC(=O)CO + CCOC", "reaction_enthalpy_kcal_per_mol": 2.6}
{"reaction": "COCCC(=O)CO + ClCl (chlorine) ⇌ COCCC(=O)C(O)Cl + Cl (hydrogen chloride)", "reaction_enthalpy_kcal_per_mol": -31.8}
{"reaction": "COCCC(=O)CO ⇌ COCCC(=O)C=O + [H][H] (hydrogen)", "reaction_enthalpy_kcal_per_mol": 24.5}
{"reaction": "COCCC(=O)CO + C#N (hydrogen cyanide) ⇌ COCCC(O)(C#N)CO", "reaction_enthalpy_kcal_per_mol": -13.4}
{"reaction": "COCCC(=O)CO + O (water) ⇌ COCCC(O)(O)CO", "reaction_enthalpy_kcal_per_mol": -8.0}
{"reaction": "COCCC(=O)CO + [H][H] (hydrogen) ⇌ COCCC(O)CO", "reaction_enthalpy_kcal_per_mol": -15.6}
{"reaction": "COC(=O)C(N)C(=O)NCSC + ClCl (chlorine) ⇌ COC(=O)C(N)C(=O)NC(Cl)SC + Cl (hydrogen chloride)", "reaction_enthalpy_kcal_per_mol": -25.8}
{"reaction": "COC(=O)C(N)C(=O)NCSC + O (water) ⇌ CO (methanol) + CSCNC(=O)C(N)C(=O)O", "reaction_enthalpy_kcal_per_mol": 1.7}
{"reaction": "COC(=O)C(N)C(=O)NCSC + C (methane) ⇌ COC=O (methyl formate) + CSCNC(=O)C(C)N", "reaction_enthalpy_kcal_per_mol": 7.1}
{"reaction": "COC(=O)C(N)C(=O)NCSC + OO (hydrogen peroxide) ⇌ COC(=O)C(N)C(=O)NCS(C)=O + O (water)", "reaction_enthalpy_kcal_per_mol": -53.3}
{"reaction": "COC(=O)C(N)C(=O)NCSC + ClCl (chlorine) ⇌ COC(=O)C(N)C(=O)NCSCCl + Cl (hydrogen chloride)", "reaction_enthalpy_kcal_per_mol": -27.2}
{"reaction": "COC(=O)C(N)C(=O)NCSC + O (water) ⇌ COC(=O)C(N)C(=O)O + CSCN", "reaction_enthalpy_kcal_per_mol": 8.9}
{"reaction": "COC(=O)C(N)C(=O)NCSC + C (methane) ⇌ COC(=O)CN + CSCNC(C)=O", "reaction_enthalpy_kcal_per_mol": 5.0}
{"reaction": "CC(C)C1CCC(C(C)(C)C)CC1 + C (methane) ⇌ CC (ethane) + CCC1CCC(C(C)(C)C)CC1", "reaction_enthalpy_kcal_per_mol": 3.0}
{"reaction": "CC(C)C1CCC(C(C)(C)C)CC1 + ClCl (chlorine) ⇌ CC(C)C1(Cl)CCC(C(C)(C)C)CC1 + Cl (hydrogen chloride)", "reaction_enthalpy_kcal_per_mol": -34.2}
{"reaction": "C=CN1CCC(Cc2ccccc2)CC1 + O[N+](=O)[O-] (nitric acid) ⇌ C=CN1CCC(Cc2ccccc2[N+](=O)[O-])CC1 + O (water)", "reaction_enthalpy_kcal_per_mol": -28.5}
{"reaction": "C=CN1CCC(Cc2ccccc2)CC1 + ClCl (chlorine) ⇌ C=CN1CCC(Cc2ccc(Cl)cc2)CC1 + Cl (hydrogen chloride)", "reaction_enthalpy_kcal_per_mol": -29.4}
{"reaction": "C=CN1CCC(Cc2ccccc2)CC1 + ClCl (chlorine) ⇌ C=CN1CCC(C(Cl)c2ccccc2)CC1 + Cl (hydrogen chloride)", "reaction_enthalpy_kcal_per_mol": -29.9}
{"reaction": "C=CN1CCC(Cc2ccccc2)CC1 + ClCl (chlorine) ⇌ C=CN1CCC(Cc2ccccc2Cl)CC1 + Cl (hydrogen chloride)", "reaction_enthalpy_kcal_per_mol": -30.2}
{"reaction": "C=CN1CCC(Cc2ccccc2)CC1 + [H][H] (hydrogen) ⇌ CCN1CCC(Cc2ccccc2)CC1", "reaction_enthalpy_kcal_per_mol": -25.2}
{"reaction": "C=CN1CCC(Cc2ccccc2)CC1 + Cl (hydrogen chloride) ⇌ ClCCN1CCC(Cc2ccccc2)CC1", "reaction_enthalpy_kcal_per_mol": -9.3}
{"reaction": "C=CN1CCC(Cc2ccccc2)CC1 + ClCl (chlorine) ⇌ C=CN1CCC(Cc2ccccc2)C(Cl)C1 + Cl (hydrogen chloride)", "reaction_enthalpy_kcal_per_mol": -31.5}
{"reaction": "CC(=O)C1CC(C(C)C)CO1 + [H][H] (hydrogen) ⇌ CC(C)C1COC(C(C)O)C1", "reaction_enthalpy_kcal_per_mol": -17.0}
{"reaction": "CC(=O)C1CC(C(C)C)CO1 + CO (methanol) ⇌ COC(C)(O)C1CC(C(C)C)CO1", "reaction_enthalpy_kcal_per_mol": -10.5}
{"reaction": "CC(=O)C1CC(C(C)C)CO1 + C (methane) ⇌ CC(=O)C1CC(C)CO1 + CCC (propane)", "reaction_enthalpy_kcal_per_mol": 4.4}
{"reaction": "CC(=O)C1CC(C(C)C)CO1 + ClCl (chlorine) ⇌ CC(=O)C1CC(C(C)C)C(Cl)O1 + Cl (hydrogen chloride)", "reaction_enthalpy_kcal_per_mol": -35.3}
{"reaction": "CC(=O)C1CC(C(C)C)CO1 + ClCl (chlorine) ⇌ CC(=O)C1(Cl)CC(C(C)C)CO1 + Cl (hydrogen chloride)", "reaction_enthalpy_kcal_per_mol": -34.6}
{"reaction": "CC(=O)C1CC(C(C)C)CO1 + O (water) ⇌ CC(C)C1COC(C(C)(O)O)C1", "reaction_enthalpy_kcal_per_mol": -8.5}
{"reaction": "CC(=O)C1CC(C(C)C)CO1 + CN (methylamine) ⇌ CN=C(C)C1CC(C(C)C)CO1 + O (water)", "reaction_enthalpy_kcal_per_mol": -0.6}
{"reaction": "CC(=O)C1CC(C(C)C)CO1 + NO (hydroxylamine) ⇌ CC(=NO)C1CC(C(C)C)CO1 + O (water)", "reaction_enthalpy_kcal_per_mol": -11.3}
{"reaction": "COC(=O)c1ccc2ccccc2n1 + ClCl (chlorine) ⇌ COC(=O)c1ccc2ccc(Cl)cc2n1 + Cl (hydrogen chloride)", "reaction_enthalpy_kcal_per_mol": -29.0}
{"reaction": "COC(=O)c1ccc2ccccc2n1 + O[N+](=O)[O-] (nitric acid) ⇌ COC(=O)c1nc2ccccc2cc1[N+](=O)[O-] + O (water)", "reaction_enthalpy_kcal_per_mol": -22.8}
{"reaction": "COC(=O)c1ccc2ccccc2n1 + ClCl (chlorine) ⇌ O=C(OCCl)c1ccc2ccccc2n1 + Cl (hydrogen chloride)", "reaction_enthalpy_kcal_per_mol": -28.0}
{"reaction": "COC(=O)c1ccc2ccccc2n1 + C (methane) ⇌ COC=O (methyl formate) + Cc1ccc2ccccc2n1", "reaction_enthalpy_kcal_per_mol": 5.3}
{"reaction": "COC(=O)c1ccc2ccccc2n1 + O (water) ⇌ CO (methanol) + O=C(O)c1ccc2ccccc2n1", "reaction_enthalpy_kcal_per_mol": 1.4}
{"reaction": "COC(=O)c1ccc2ccccc2n1 + O[N+](=O)[O-] (nitric acid) ⇌ COC(=O)c1ccc2cc([N+](=O)[O-])ccc2n1 + O (water)", "reaction_enthalpy_kcal_per_mol": -29.5}
{"reaction": "COC(=O)c1ccc2ccccc2n1 + ClCl (chlorine) ⇌ COC(=O)c1nc2ccccc2cc1Cl + Cl (hydrogen chloride)", "reaction_enthalpy_kcal_per_mol": -23.9}